## Calculated bond dissociation enthalpy by substituent (gas phase, 298.15 K, ±2 kJ/mol)

| substituent | molecule | product | bond dissociation enthalpy (kJ/mol) |
| --- | --- | --- | --- |
| hydroxy | NC(O)C(=O)OCc1ccccc1 | NC(O)C(=O)O[CH]c1ccccc1 + [H] | 363.7 |
| tert-butyl | CC(C)(C)C(N)C(=O)OCc1ccccc1 | CC(C)(C)C(N)C(=O)O[CH]c1ccccc1 + [H] | 364.3 |
| cyclopropyl | NC(C(=O)OCc1ccccc1)C1CC1 | NC(C(=O)O[CH]c1ccccc1)C1CC1 + [H] | 365.0 |
| acetyl | CC(=O)C(N)C(=O)OCc1ccccc1 | CC(=O)C(N)C(=O)O[CH]c1ccccc1 + [H] | 363.7 |
| formyl | NC(C=O)C(=O)OCc1ccccc1 | NC(C=O)C(=O)O[CH]c1ccccc1 + [H] | 370.6 |
| methyl | CC(N)C(=O)OCc1ccccc1 | CC(N)C(=O)O[CH]c1ccccc1 + [H] | 362.2 |
| trifluoromethyl | NC(C(=O)OCc1ccccc1)C(F)(F)F | NC(C(=O)O[CH]c1ccccc1)C(F)(F)F + [H] | 368.1 |
| bromo | NC(Br)C(=O)OCc1ccccc1 | NC(Br)C(=O)O[CH]c1ccccc1 + [H] | 363.5 |
| H | NCC(=O)OCc1ccccc1 | NCC(=O)O[CH]c1ccccc1 + [H] | 366.8 |
| hydroxymethyl | NC(CO)C(=O)OCc1ccccc1 | NC(CO)C(=O)O[CH]c1ccccc1 + [H] | 376.5 |
| mercapto | NC(S)C(=O)OCc1ccccc1 | NC(S)C(=O)O[CH]c1ccccc1 + [H] | 372.7 |
| methylsulfonyl | CS(=O)(=O)C(N)C(=O)OCc1ccccc1 | CS(=O)(=O)C(N)C(=O)O[CH]c1ccccc1 + [H] | 368.2 |
| methoxy | COC(N)C(=O)OCc1ccccc1 | COC(N)C(=O)O[CH]c1ccccc1 + [H] | 365.3 |
| ethyl | CCC(N)C(=O)OCc1ccccc1 | CCC(N)C(=O)O[CH]c1ccccc1 + [H] | 362.8 |
| cyano | N#CC(N)C(=O)OCc1ccccc1 | N#CC(N)C(=O)O[CH]c1ccccc1 + [H] | 366.7 |
| aminomethyl | NCC(N)C(=O)OCc1ccccc1 | NCC(N)C(=O)O[CH]c1ccccc1 + [H] | 361.5 |
| ethynyl | C#CC(N)C(=O)OCc1ccccc1 | C#CC(N)C(=O)O[CH]c1ccccc1 + [H] | 362.9 |
| methoxycarbonyl | COC(=O)C(N)C(=O)OCc1ccccc1 | COC(=O)C(N)C(=O)O[CH]c1ccccc1 + [H] | 361.9 |
| nitro | NC(C(=O)OCc1ccccc1)[N+](=O)[O-] | NC(C(=O)O[CH]c1ccccc1)[N+](=O)[O-] + [H] | 366.0 |
| carboxy | NC(C(=O)O)C(=O)OCc1ccccc1 | NC(C(=O)O)C(=O)O[CH]c1ccccc1 + [H] | 366.7 |